# Computed enthalpies of isomers (isolated molecules, 298.15 K, machine-learned potential, ±0.9 kJ/mol)

## C6H12O3S

isomer: enthalpy above the lowest of these (kJ/mol)
COC/C=C\CS(C)(=O)=O: 3
COC/C=C/CS(C)(=O)=O: 0

## C12H17NO

CN(C)[C@@H](O)/C=C\Cc1ccccc1: 8
CN(C)[C@@H](O)/C=C/Cc1ccccc1: 0

## C7H15NO2

COC/C=C(/O)CN(C)C: 7
COC/C=C(\O)CN(C)C: 0

## C16H15BrN6S

NCc1ccccc1NCc1cccc(/N=C\c2nnsn2)c1Br: 7
NCc1ccccc1NCc1cccc(/N=C/c2nnsn2)c1Br: 0

## C11H15PS

CP(C)/C(=C\c1cccs1)C1CC1: 3
CP(C)/C(=C/c1cccs1)C1CC1: 0

## C5H6ClF3

FC(F)(F)[C@@H]1C[C@@H]1CCl: 8
FC(F)(F)[C@@H]1C[C@H]1CCl: 0